Weakest bonds of unstable molecules (computed, isolated molecules, 298.15 K, machine-learned potential, ±0.5 kcal/mol)

molecule: weakest bond, bond dissociation enthalpy (kcal/mol)
O=[N+]([O-])N1C=CCC1: N-N, 31.5
CC(C)C1CCN([N+](=O)[O-])C(=O)C1: N-N, 44.9